# Conformers, calculated (isolated molecules, atoms numbered as in the SMILES, hydrogens last, machine-learned potential, ±0.1 kcal/mol)

## CN[C@@]1(C(C)(C)C)CCC[C@@H]1OC(=O)c1nncs1

conformer: shape | relative energy (kcal/mol)
- 1: C1-N2-C3-C4 -90°; N2-C3-C4-C5 166°; C10-C11-O12-C13 85°; C11-O12-C13-O14 0°; O12-C13-C15-N16 0° | 0.00
- 2: C1-N2-C3-C4 60°; N2-C3-C4-C5 155°; C10-C11-O12-C13 83°; C11-O12-C13-O14 0°; O12-C13-C15-N16 -4° | 0.14
- 3: C1-N2-C3-C4 -169°; N2-C3-C4-C5 -173°; C10-C11-O12-C13 145°; C11-O12-C13-O14 4°; O12-C13-C15-N16 -2° | 1.14
- 4: C1-N2-C3-C4 75°; N2-C3-C4-C5 33°; C10-C11-O12-C13 86°; C11-O12-C13-O14 0°; O12-C13-C15-N16 -1° | 1.47

## CN[C@@]1(C(C)(C)C)CCC[C@H]1OC(=O)c1nncs1

- 1: C1-N2-C3-C4 178°; N2-C3-C4-C5 53°; C10-C11-O12-C13 -86°; C11-O12-C13-O14 2°; O12-C13-C15-N16 2° | 0.00
- 2: C1-N2-C3-C4 -161°; N2-C3-C4-C5 66°; C10-C11-O12-C13 -156°; C11-O12-C13-O14 4°; O12-C13-C15-N16 3° | 0.32
- 3: C1-N2-C3-C4 -165°; N2-C3-C4-C5 -54°; C10-C11-O12-C13 -82°; C11-O12-C13-O14 2°; O12-C13-C15-N16 4° | 0.56
- 4: C1-N2-C3-C4 -63°; N2-C3-C4-C5 -37°; C10-C11-O12-C13 -83°; C11-O12-C13-O14 0°; O12-C13-C15-N16 178° | 1.74
- 5: C1-N2-C3-C4 178°; N2-C3-C4-C5 174°; C10-C11-O12-C13 -92°; C11-O12-C13-O14 3°; O12-C13-C15-N16 -172° | 2.32